Calculated reaction thermochemistry (gas phase, 298.15 K, ±0.6 kcal/mol):

reaction: heat of reaction (kcal/mol)
Fc1ccncc1Br + Cl (hydrogen chloride) → Fc1ccncc1Cl + Br (hydrogen bromide): 1.5
Fc1ccncc1Br + O[N+](=O)[O-] (nitric acid) → O=[N+]([O-])c1cc(F)c(Br)cn1 + O (water): -26.5
CON1CCN(C2CC2)CC1 + ClCl (chlorine) → ClCON1CCN(C2CC2)CC1 + Cl (hydrogen chloride): -32.7
CON1CCN(C2CC2)CC1 + [H][H] (hydrogen) → CON1CCN(C(C)C)CC1: -35.1
CN(C#N)c1nn[nH]n1 + ClCl (chlorine) → N#CN(CCl)c1nn[nH]n1 + Cl (hydrogen chloride): -27.1
CN(C#N)c1nn[nH]n1 + O (water) → CN(C(N)=O)c1nn[nH]n1: -36.3
CC(=O)C1CCCCC1Cl + O (water) → CC(=O)C1CCCCC1O + Cl (hydrogen chloride): 3.7
CC(=O)C1CCCCC1Cl + [H][H] (hydrogen) → CC(O)C1CCCCC1Cl: -13.9
CC(CC(=O)O)CC1CC1 + C (methane) → CC(=O)O (acetic acid) + CC(C)CC1CC1: 2.8
CC(CC(=O)O)CC1CC1 + ClCl (chlorine) → CC(CC(=O)O)C(Cl)C1CC1 + Cl (hydrogen chloride): -32.4
CSCC=Cc1cccc(CN)c1 + ClCl (chlorine) → CSCC=Cc1cccc(CN)c1Cl + Cl (hydrogen chloride): -29.6
CSCC=Cc1cccc(CN)c1 + O[N+](=O)[O-] (nitric acid) → CSCC=Cc1cc(CN)ccc1[N+](=O)[O-] + O (water): -27.8
C=CC1CCNC2SCCCNCC12 + ClCl (chlorine) → C=CC1(Cl)CCNC2SCCCNCC21 + Cl (hydrogen chloride): -32.0
C=CC1CCNC2SCCCNCC12 + O (water) → CC(O)C1CCNC2SCCCNCC21: -9.6
CC(=O)c1cccc(-c2ccccc2)c1 + O (water) → CC(O)(O)c1cccc(-c2ccccc2)c1: -3.0
CC(=O)c1cccc(-c2ccccc2)c1 + ClCl (chlorine) → CC(=O)c1cccc(-c2cccc(Cl)c2)c1 + Cl (hydrogen chloride): -29.4
C=CC1CCCC(C#N)O1 + [H][H] (hydrogen) → CCC1CCCC(C#N)O1: -32.0
C=CC1CCCC(C#N)O1 + C=CC=C (1,3-butadiene) → N#CC1CCCC(C2CC=CCC2)O1: -40.9
O=CCC(C=O)CCO + CO (methanol) → COC(O)C(CC=O)CCO: -13.0
O=CCC(C=O)CCO + CN (methylamine) → CN=CCC(C=O)CCO + O (water): -6.6
C=CP(=O)(OC)OC + O (water) → C=CP(=O)(O)OC + CO (methanol): 2.9
C=CP(=O)(OC)OC + BrBr (bromine) → COP(=O)(OC)C(Br)CBr: -25.4
COC(=O)CC=O + C (methane) → C=O (formaldehyde) + CCC(=O)OC: 7.8
COC(=O)CC=O + O (water) → CO (methanol) + O=CCC(=O)O: 5.2